Isomers (computed, gas phase, 298.15 K, from a machine-learned potential, ±1.2 kJ/mol):

**C14H24N6O3**

{"isomer": "CN[C@H](C)OC(=O)[C@H](C)[C@@]1(/C=N/c2ncn[nH]2)CCN(CO)C1", "delta_h_relative_to_the_lowest_isomer_listed_kj_per_mol": 0}
{"isomer": "CN[C@H](C)OC(=O)[C@H](C)[C@]1(/C=N\\c2ncn[nH]2)CCN(CO)C1", "delta_h_relative_to_the_lowest_isomer_listed_kj_per_mol": 25}
{"isomer": "CN[C@H](C)OC(=O)[C@H](C)[C@@]1(/C=N\\c2ncn[nH]2)CCN(CO)C1", "delta_h_relative_to_the_lowest_isomer_listed_kj_per_mol": 22}
{"isomer": "CN[C@H](C)OC(=O)[C@H](C)[C@]1(/C=N/c2ncn[nH]2)CCN(CO)C1", "delta_h_relative_to_the_lowest_isomer_listed_kj_per_mol": 0}

**C15H11NOS**

{"isomer": "N#Cc1ccc([C@H](C=O)/C=C/c2cccs2)cc1", "delta_h_relative_to_the_lowest_isomer_listed_kj_per_mol": 0}
{"isomer": "N#Cc1ccc([C@H](C=O)/C=C\\c2cccs2)cc1", "delta_h_relative_to_the_lowest_isomer_listed_kj_per_mol": 7}

**C12H19BN2O3S**

{"isomer": "C#C[C@]1(/C=C/N2CCCN[C@@H]2O)CC[C@@H](B(O)O)S1", "delta_h_relative_to_the_lowest_isomer_listed_kj_per_mol": 4}
{"isomer": "C#C[C@]1(/C=C/N2CCCN[C@H]2O)CC[C@H](B(O)O)S1", "delta_h_relative_to_the_lowest_isomer_listed_kj_per_mol": 0}
{"isomer": "C#C[C@]1(/C=C/N2CCCN[C@H]2O)CC[C@@H](B(O)O)S1", "delta_h_relative_to_the_lowest_isomer_listed_kj_per_mol": 10}
{"isomer": "C#C[C@]1(/C=C\\N2CCCN[C@H]2O)CC[C@H](B(O)O)S1", "delta_h_relative_to_the_lowest_isomer_listed_kj_per_mol": 39}